## Computed conformers (isolated molecules, atoms numbered as in the SMILES, hydrogens last, from a machine-learned potential, ±0.004 eV)

### C[C@H](CN)c1nnco1

conformer: shape | energy above the lowest (eV)
- 1: C1-C2-C3-N4 175°; C2-C3-N4-H16 -166°; C1-C2-C5-N6 115° | 0.000
- 2: C1-C2-C3-N4 -60°; C2-C3-N4-H16 -77°; C1-C2-C5-N6 124° | 0.016
- 3: C1-C2-C3-N4 176°; C2-C3-N4-H16 63°; C1-C2-C5-N6 115° | 0.028
- 4: C1-C2-C3-N4 175°; C2-C3-N4-H16 58°; C1-C2-C5-N6 -130° | 0.055
- 5: C1-C2-C3-N4 170°; C2-C3-N4-H16 176°; C1-C2-C5-N6 -127° | 0.083

### CNc1ccc(C(C)=O)c(C(N)=O)c1

- 1: C1-N2-C3-C4 14°; C5-C6-C7-C8 -29°; C6-C10-C11-N12 39°; C10-C11-N12-H24 -18°; hydrogen bond N12-H···O9 1.77 Å | 0.000
- 2: C1-N2-C3-C4 -12°; C5-C6-C7-C8 -29°; C6-C10-C11-N12 37°; C10-C11-N12-H24 -177°; hydrogen bond N12-H···O9 1.76 Å | 0.005
- 3: C1-N2-C3-C4 166°; C5-C6-C7-C8 -126°; C6-C10-C11-N12 40°; C10-C11-N12-H24 173° | 0.053
- 4: C1-N2-C3-C4 166°; C5-C6-C7-C8 152°; C6-C10-C11-N12 133°; C10-C11-N12-H24 -177° | 0.068
- 5: C1-N2-C3-C4 -16°; C5-C6-C7-C8 -150°; C6-C10-C11-N12 -134°; C10-C11-N12-H24 14° | 0.071